**Computed enthalpies of isomers of C13H8F3N5O3 (isolated molecules, 298.15 K, ±1 kcal/mol)**

isomer: ΔH relative to the lowest isomer listed (kcal/mol)
FC(F)(F)Oc1nonc1NO/C=N/c1ccc2cccnc2c1: 54.0
O=Cc1ncc(C(=O)Nc2cnnc3c2CC3)nc1OC(F)(F)F: 0.0